## Bond dissociation enthalpies (computed, gas phase, 298.15 K, some bonds left out, machine-learned potential, ±2 kJ/mol)

### Cc1cccc(C#COC(=O)c2ccccc2)c1CC(O)S

bond  radicals formed                                              bond dissociation enthalpy (kJ/mol)
C-O   Cc1cccc(C#C[O])c1CC(O)S + O=[C]c1ccccc1                      228
C-C   [CH2]c1c(C)cccc1C#COC(=O)c1ccccc1 + O[CH]S                   303
C-S   Cc1cccc(C#COC(=O)c2ccccc2)c1C[CH]O + sulfanyl radical, [SH]  308
S-H   Cc1cccc(C#COC(=O)c2ccccc2)c1CC(O)[S] + hydrogen atom, [H]    367
C-H   [CH2]c1cccc(C#COC(=O)c2ccccc2)c1CC(O)S + hydrogen atom, [H]  378
C-H   Cc1cccc(C#COC(=O)c2ccccc2)c1[CH]C(O)S + hydrogen atom, [H]   382
C-H   Cc1cccc(C#COC(=O)c2ccccc2)c1C[C](O)S + hydrogen atom, [H]    387
C-C   methyl radical, [CH3] + O=C(OC#Cc1ccc[c]c1CC(O)S)c1ccccc1    430
O-H   Cc1cccc(C#COC(=O)c2ccccc2)c1CC([O])S + hydrogen atom, [H]    434
C-C   Cc1[c]c(C#COC(=O)c2ccccc2)ccc1 + [CH2]C(O)S                  441
C-O   [C]#Cc1cccc(C)c1CC(O)S + [O]C(=O)c1ccccc1                    448
C-C   Cc1cccc(C#CO[C]=O)c1CC(O)S + phenyl radical, [c]1ccccc1      468
C-H   Cc1[c]ccc(C#COC(=O)c2ccccc2)c1CC(O)S + hydrogen atom, [H]    470
C-H   Cc1c[c]cc(C#COC(=O)c2ccccc2)c1CC(O)S + hydrogen atom, [H]    472
C-H   Cc1cccc(C#COC(=O)c2cc[c]cc2)c1CC(O)S + hydrogen atom, [H]    473
C-H   Cc1cccc(C#COC(=O)c2c[c]ccc2)c1CC(O)S + hydrogen atom, [H]    474
C-H   Cc1cc[c]c(C#COC(=O)c2ccccc2)c1CC(O)S + hydrogen atom, [H]    476
C-H   Cc1cccc(C#COC(=O)c2[c]cccc2)c1CC(O)S + hydrogen atom, [H]    478
C-C   Cc1ccc[c]c1CC(O)S + [C]#COC(=O)c1ccccc1                      578

### CSCC(=O)OO[N+](=O)[O-]

bond  radicals formed                                  bond dissociation enthalpy (kJ/mol)
O-O   CSCC([O])=O + [O][N+](=O)[O-]                    114
N-O   CSCC(=O)O[O] + O=[N+][O-]                        120
C-S   C[S] + [CH2]C(=O)OO[N+](=O)[O-]                  286
C-S   methyl radical, [CH3] + O=C(C[S])OO[N+](=O)[O-]  318
C-H   CS[CH]C(=O)OO[N+](=O)[O-] + hydrogen atom, [H]   355
C-H   [CH2]SCC(=O)OO[N+](=O)[O-] + hydrogen atom, [H]  399

### CN(C)C1CCCC1Br

bond  radicals formed                          bond dissociation enthalpy (kJ/mol)
C-Br  CN(C)C1[CH]CCC1 + bromine atom, [Br]     292
C-N   C[N]C + BrC1[CH]CCC1                     306
C-N   methyl radical, [CH3] + C[N]C1CCCC1Br    322
C-H   [CH2]N(C)C1CCCC1Br + hydrogen atom, [H]  390
C-H   CN(C)C1CC[CH]C1Br + hydrogen atom, [H]   395
C-H   CN(C)C1CCC[C]1Br + hydrogen atom, [H]    406
C-H   CN(C)C1C[CH]CC1Br + hydrogen atom, [H]   407
C-H   CN(C)C1[CH]CCC1Br + hydrogen atom, [H]   407

### CC(C)(C)C1CCC(=O)C(O)C1

bond  radicals formed                                   bond dissociation enthalpy (kJ/mol)
C-H   CC(C)(C)C1CCC(=O)[C](O)C1 + hydrogen atom, [H]    326
C-C   tert-butyl radical, C[C](C)C + O=C1CC[CH]CC1O     349
C-C   methyl radical, [CH3] + C[C](C)C1CCC(=O)C(O)C1    359
C-O   CC(C)(C)C1C[CH]C(=O)CC1 + hydroxyl radical, [OH]  375
C-H   CC(C)(C)C1C[CH]C(=O)C(O)C1 + hydrogen atom, [H]   384
C-H   CC(C)(C)[C]1CCC(=O)C(O)C1 + hydrogen atom, [H]    408
C-H   CC(C)(C)C1[CH]CC(=O)C(O)C1 + hydrogen atom, [H]   412
C-H   CC(C)(C)C1[CH]C(O)C(=O)CC1 + hydrogen atom, [H]   414
C-H   [CH2]C(C)(C)C1CCC(=O)C(O)C1 + hydrogen atom, [H]  425
O-H   CC(C)(C)C1CCC(=O)C([O])C1 + hydrogen atom, [H]    451

### O=[N+]([O-])c1cccnn1

bond  radicals formed                              bond dissociation enthalpy (kJ/mol)
C-N   O=[N+][O-] + [c]1cccnn1                      270
C-H   O=[N+]([O-])c1cc[c]nn1 + hydrogen atom, [H]  462
C-H   O=[N+]([O-])c1c[c]cnn1 + hydrogen atom, [H]  472
C-H   O=[N+]([O-])c1[c]ccnn1 + hydrogen atom, [H]  477

### O=[N+]([O-])c1cccnc1[N+](=O)[O-]

bond  radicals formed                                          bond dissociation enthalpy (kJ/mol)
C-N   O=[N+]([O-])c1[c]nccc1 + O=[N+][O-]                      247
C-N   O=[N+][O-] + O=[N+]([O-])c1[c]cccn1                      270
C-H   O=[N+]([O-])c1cc[c]nc1[N+](=O)[O-] + hydrogen atom, [H]  461
C-H   O=[N+]([O-])c1c[c]cnc1[N+](=O)[O-] + hydrogen atom, [H]  482
C-H   O=[N+]([O-])c1[c]ccnc1[N+](=O)[O-] + hydrogen atom, [H]  486